Computed bond dissociation enthalpy by substituent (isolated molecules, 298.15 K, from a machine-learned potential, ±2 kJ/mol)

| substituent | molecule | product | bond dissociation enthalpy (kJ/mol) |
| --- | --- | --- | --- |
| chloro | CC(CCCl)C(=O)OO | C[CH]C(=O)OO + [CH2]CCl | 344 |
| H | CCC(C)C(=O)OO | [CH2]C + C[CH]C(=O)OO | 345 |
| methyl | CCCC(C)C(=O)OO | [CH2]CC + C[CH]C(=O)OO | 346 |
| dimethylamino | CC(CCN(C)C)C(=O)OO | C[CH]C(=O)OO + [CH2]CN(C)C | 347 |
| carboxy | CC(CCC(=O)O)C(=O)OO | C[CH]C(=O)OO + [CH2]CC(=O)O | 348 |